Computed bond strengths (gas phase, 298.15 K, ±2 kJ/mol):

CC(C)(C)c1cccc(-c2ccccc2)n1

bond: radicals formed | bond dissociation enthalpy (kJ/mol)
C-C: methyl radical ([CH3]) + C[C](C)c1cccc(-c2ccccc2)n1 | 319.0
C-C: tert-butyl radical (C[C](C)C) + [c]1cccc(-c2ccccc2)n1 | 400.9
C-C: CC(C)(C)c1ccc[c]n1 + phenyl radical ([c]1ccccc1) | 475.2
C-H: [CH2]C(C)(C)c1cccc(-c2ccccc2)n1 + hydrogen atom ([H]) | 427.9
C-H: CC(C)(C)c1[c]ccc(-c2ccccc2)n1 + hydrogen atom ([H]) | 469.3
C-H: CC(C)(C)c1c[c]cc(-c2ccccc2)n1 + hydrogen atom ([H]) | 467.1
C-H: CC(C)(C)c1cc[c]c(-c2ccccc2)n1 + hydrogen atom ([H]) | 468.4
C-H: CC(C)(C)c1cccc(-c2[c]cccc2)n1 + hydrogen atom ([H]) | 466.0
C-H: CC(C)(C)c1cccc(-c2c[c]ccc2)n1 + hydrogen atom ([H]) | 470.6
C-H: CC(C)(C)c1cccc(-c2cc[c]cc2)n1 + hydrogen atom ([H]) | 472.0

CC(C)(C)c1cccc(Br)n1

C-C: methyl radical ([CH3]) + C[C](C)c1cccc(Br)n1 | 316.7
C-C: tert-butyl radical (C[C](C)C) + Brc1ccc[c]n1 | 409.0
C-Br: CC(C)(C)c1ccc[c]n1 + bromine atom ([Br]) | 324.2
C-H: [CH2]C(C)(C)c1cccc(Br)n1 + hydrogen atom ([H]) | 428.2
C-H: CC(C)(C)c1[c]ccc(Br)n1 + hydrogen atom ([H]) | 471.7
C-H: CC(C)(C)c1c[c]cc(Br)n1 + hydrogen atom ([H]) | 468.7
C-H: CC(C)(C)c1cc[c]c(Br)n1 + hydrogen atom ([H]) | 479.8

CC(C)(C)c1cccc(C(C)(C)C)n1

C-C: methyl radical ([CH3]) + C[C](C)c1cccc(C(C)(C)C)n1 | 319.9
C-C: tert-butyl radical (C[C](C)C) + CC(C)(C)c1ccc[c]n1 | 399.6
C-H: [CH2]C(C)(C)c1cccc(C(C)(C)C)n1 + hydrogen atom ([H]) | 427.8
C-H: CC(C)(C)c1[c]ccc(C(C)(C)C)n1 + hydrogen atom ([H]) | 468.8
C-H: CC(C)(C)c1c[c]cc(C(C)(C)C)n1 + hydrogen atom ([H]) | 465.8

CC(C)(C)c1cccc(C(N)=O)n1

C-C: methyl radical ([CH3]) + C[C](C)c1cccc(C(N)=O)n1 | 319.2
C-C: tert-butyl radical (C[C](C)C) + NC(=O)c1ccc[c]n1 | 405.1
C-C: CC(C)(C)c1ccc[c]n1 + N[C]=O | 415.3
C-N: CC(C)(C)c1cccc([C]=O)n1 + amino radical ([NH2]) | 437.5
C-H: [CH2]C(C)(C)c1cccc(C(N)=O)n1 + hydrogen atom ([H]) | 428.3
C-H: CC(C)(C)c1[c]ccc(C(N)=O)n1 + hydrogen atom ([H]) | 469.8
C-H: CC(C)(C)c1c[c]cc(C(N)=O)n1 + hydrogen atom ([H]) | 468.5
C-H: CC(C)(C)c1cc[c]c(C(N)=O)n1 + hydrogen atom ([H]) | 484.8
N-H: CC(C)(C)c1cccc(C([NH])=O)n1 + hydrogen atom ([H]) | 485.3